Enthalpies of homolysis of O=[N+]([O-])C1CCC(Cl)C1, computed (gas phase, 298.15 K, machine-learned potential, ±2 kJ/mol):

bond	radicals formed	enthalpy of homolysis (kJ/mol)
C-Cl	O=[N+]([O-])C1C[CH]CC1 + [Cl]	349
C-H	O=[N+]([O-])[C]1CCC(Cl)C1 + [H]	389
C-H	O=[N+]([O-])C1[CH]CC(Cl)C1 + [H]	413
C-H	O=[N+]([O-])C1C[CH]C(Cl)C1 + [H]	407
C-H	O=[N+]([O-])C1CC[C](Cl)C1 + [H]	402
C-H	O=[N+]([O-])C1[CH]C(Cl)CC1 + [H]	407
C-N	O=[N+][O-] + ClC1C[CH]CC1	252